# Conformers (calculated, isolated molecules, atoms numbered as in the SMILES, hydrogens last, ±0.1 kcal/mol)

## COCc1ccc(-c2ccc(C)cc2)cc1

{"conformer": "1", "shape": "C1-O2-C3-C4 70°; O2-C3-C4-C5 -139°; C6-C7-C8-C9 141°", "energy_above_the_lowest_kcal_per_mol": 0.00}
{"conformer": "2", "shape": "C1-O2-C3-C4 -68°; O2-C3-C4-C5 -51°; C6-C7-C8-C9 142°", "energy_above_the_lowest_kcal_per_mol": 0.01}
{"conformer": "3", "shape": "C1-O2-C3-C4 -177°; O2-C3-C4-C5 27°; C6-C7-C8-C9 -38°", "energy_above_the_lowest_kcal_per_mol": 0.56}

## COCc1ccc(-c2ccc(F)cc2)cc1

{"conformer": "1", "shape": "C1-O2-C3-C4 -69°; O2-C3-C4-C5 -41°; C6-C7-C8-C9 -141°", "energy_above_the_lowest_kcal_per_mol": 0.00}
{"conformer": "2", "shape": "C1-O2-C3-C4 177°; O2-C3-C4-C5 -27°; C6-C7-C8-C9 -142°", "energy_above_the_lowest_kcal_per_mol": 0.48}

## COCc1ccc(-c2ccco2)cc1

{"conformer": "1", "shape": "C1-O2-C3-C4 -68°; O2-C3-C4-C5 -47°; C6-C7-C8-C9 -1°", "energy_above_the_lowest_kcal_per_mol": 0.00}
{"conformer": "2", "shape": "C1-O2-C3-C4 -178°; O2-C3-C4-C5 -149°; C6-C7-C8-C9 179°", "energy_above_the_lowest_kcal_per_mol": 0.59}

## COCc1ccc(C#N)cc1

{"conformer": "1", "shape": "C1-O2-C3-C4 179°; O2-C3-C4-C5 0°", "energy_above_the_lowest_kcal_per_mol": 0.00}
{"conformer": "2", "shape": "C1-O2-C3-C4 70°; O2-C3-C4-C5 -138°", "energy_above_the_lowest_kcal_per_mol": 0.02}

## COCc1ccc(C(=O)O)cc1

{"conformer": "1", "shape": "C1-O2-C3-C4 69°; O2-C3-C4-C5 -136°; C6-C7-C8-O9 0°; C7-C8-O10-H20 -180°", "energy_above_the_lowest_kcal_per_mol": 0.00}
{"conformer": "2", "shape": "C1-O2-C3-C4 -179°; O2-C3-C4-C5 -178°; C6-C7-C8-O9 -1°; C7-C8-O10-H20 180°", "energy_above_the_lowest_kcal_per_mol": 0.13}
{"conformer": "3", "shape": "C1-O2-C3-C4 179°; O2-C3-C4-C5 173°; C6-C7-C8-O9 -18°; C7-C8-O10-H20 -7°", "energy_above_the_lowest_kcal_per_mol": 5.93}
{"conformer": "4", "shape": "C1-O2-C3-C4 69°; O2-C3-C4-C5 45°; C6-C7-C8-O9 -159°; C7-C8-O10-H20 7°", "energy_above_the_lowest_kcal_per_mol": 5.98}
{"conformer": "5", "shape": "C1-O2-C3-C4 71°; O2-C3-C4-C5 -139°; C6-C7-C8-O9 -18°; C7-C8-O10-H20 -6°", "energy_above_the_lowest_kcal_per_mol": 6.00}

## COCc1ccc(C(C)(C)C)cc1

{"conformer": "1", "shape": "C1-O2-C3-C4 -67°; O2-C3-C4-C5 -50°; C6-C7-C8-C9 -60°", "energy_above_the_lowest_kcal_per_mol": 0.00}
{"conformer": "2", "shape": "C1-O2-C3-C4 67°; O2-C3-C4-C5 58°; C6-C7-C8-C9 -118°", "energy_above_the_lowest_kcal_per_mol": 0.15}
{"conformer": "3", "shape": "C1-O2-C3-C4 178°; O2-C3-C4-C5 147°; C6-C7-C8-C9 180°", "energy_above_the_lowest_kcal_per_mol": 0.73}